# Geometry and vibrations of O=[N+]([O-])OCOC(F)(F)F, C2H2F3NO4, calculated (gas phase, Å, at the energy minimum)

Frequencies (harmonic, cm-1): 30, 56, 74, 123, 204, 347, 407, 445, 510, 590, 608, 625, 663, 710, 771, 839, 866, 1041, 1108, 1150, 1216, 1262, 1313, 1337, 1350, 1448, 1504, 1742, 3120, 3201
Zero-point energy: 41.0 kcal/mol
Entropy at 298.15 K (vibrations below 60 cm^-1 counted as 60): 399.3 J/(mol K)
Rotational constants (GHz): 3.043, 0.724, 0.711

12
C2H2F3NO4
O 0.6722 -1.5056 -2.7013
N 0.7448 -0.5256 -2.0286
O 1.6180 0.2901 -1.9188
O -0.4447 -0.3266 -1.2452
C -0.3262 0.7333 -0.3269
O 0.4529 0.3720 0.7911
C -0.2135 -0.2397 1.7960
F -1.1536 0.5536 2.3174
F 0.6568 -0.5366 2.7360
F -0.8231 -1.3538 1.4007
H -1.3523 0.9533 -0.0465
H 0.1686 1.5855 -0.7740